**Reaction enthalpies from bond strengths, computed (gas phase, 298.15 K, bond dissociation enthalpies in kJ/mol, machine-learned potential, ±3 kJ/mol)**

Cc1cccc(Cc2ccccc2)n1 + Cl → Cc1cccc(C(Cl)c2ccccc2)n1 + [H][H]; broken C-H in Cc1cccc(Cc2ccccc2)n1 341.8, Cl-H in Cl 431.1; formed C-Cl in Cc1cccc(C(Cl)c2ccccc2)n1 270.6, H-H in [H][H] 435.4; ΔH 772.9 - 706.0 = 66.9 kJ/mol